Calculated positions (bohr) and forces (hartree/bohr, ±0.00018), a distorted molecule. Atoms in the order of the SMILES, hydrogens last

# CP(C)C(=N)CC#N

Energy above the relaxed shape: 0.2266 hartree

atom  x (bohr)  y (bohr)  z (bohr)  Fx (hartree/bohr)  Fy (hartree/bohr)  Fz (hartree/bohr)
C1    -1.136    0.334     4.308     -0.0680            0.0770             -0.1235
P2    -0.152    -1.650    1.258     -0.0580            -0.0073            0.0384
C3    2.714     -0.340    1.401     0.1425             -0.1142            -0.0488
C4    -1.422    0.293     -1.235    0.0038             -0.0311            -0.0159
N5    -2.517    2.306     -0.912    -0.0507            0.0925             0.0353
C6    -1.538    -0.607    -4.137    0.1365             0.1233             0.0571
C7    0.942     -1.770    -4.572    -0.3497            0.1485             0.0922
N8    2.648     -2.493    -5.219    0.3426             -0.1470            -0.1197
H9    -0.178    -0.638    5.470     0.0678             -0.0672            0.0990
H10   -3.186    0.179     4.553     0.0064             0.0022             0.0055
H11   -0.483    2.423     4.219     -0.0107            -0.0375            -0.0004
H12   4.284     -1.573    2.287     -0.0305            0.0222             0.0090
H13   4.281     -1.503    -0.862    -0.0435            0.0269             0.0425
H14   3.439     1.359     1.051     0.0120             0.0788             -0.0060
H15   -2.864    3.182     0.945     0.0192             -0.0358            -0.0423
H16   -1.740    1.374     -4.912    -0.0065            -0.0371            -0.0101
H17   -2.809    -1.842    -3.972    -0.1131            -0.0945            -0.0121